Calculated electron affinities of radicals (gas phase, 298.15 K, machine-learned potential, ±0.5 kcal/mol):

radical	anion	electron affinity (kcal/mol)
[NH]CC1CCC(CC(=O)C2CCNC2)O1	[NH-]CC1CCC(CC(=O)C2CCNC2)O1	35.1
NCC1CCC([CH]C(=O)C2CCNC2)O1	NCC1CCC([CH-]C(=O)C2CCNC2)O1	49.6
NCC1CCC(CC(=O)[C]2CCNC2)O1	NCC1CCC(CC(=O)[C-]2CCNC2)O1	42.3
NCC1CCC(CC(=O)C2CC[N]C2)O1	NCC1CCC(CC(=O)C2CC[N-]C2)O1	29.1
NCC1CCC([N]C(=O)COC(=O)c2cnc3ccccc3n2)O1	NCC1CCC([N-]C(=O)COC(=O)c2cnc3ccccc3n2)O1	80.9
NCC1CCC(NC(=O)[CH]OC(=O)c2cnc3ccccc3n2)O1	NCC1CCC(NC(=O)[CH-]OC(=O)c2cnc3ccccc3n2)O1	47.3
[NH]CC1CCC(NN)(C(F)F)C1	[NH-]CC1CCC(NN)(C(F)F)C1	34.5
NCC1CCC([N]N)(C(F)F)C1	NCC1CCC([N-]N)(C(F)F)C1	16.9
[NH]NC1(C(F)F)CCC(CN)C1	[NH-]NC1(C(F)F)CCC(CN)C1	15.6
[NH]CC1CCC1COC1CCCNC1	[NH-]CC1CCC1COC1CCCNC1	20.8
NCC1CCC1COC1CCC[N]C1	NCC1CCC1COC1CCC[N-]C1	26.2
[NH]CC1CCC2CCC12	[NH-]CC1CCC2CCC12	19.0
[NH]CC1CCCC(OC(=O)c2nccc3cnccc23)C1	[NH-]CC1CCCC(OC(=O)c2nccc3cnccc23)C1	25.5
[NH]CC1CCCCCC1	[NH-]CC1CCCCCC1	17.9
[NH]CC1CCCCCN1	[NH-]CC1CCCCCN1	25.0
NCC1CCCCC[N]1	NCC1CCCCC[N-]1	25.0
[NH]CC1CCCCNO1	[NH-]CC1CCCCNO1	19.3
NCC1CCCC[N]O1	NCC1CCCC[N-]O1	20.8
[NH]CC1CCCN1	[NH-]CC1CCCN1	22.5
NCC1CCC[N]1	NCC1CCC[N-]1	22.3